## Computed electron affinities of radicals (isolated molecules, 298.15 K, ±0.6 kcal/mol)

radical	anion	electron affinity (kcal/mol)
CN(C)[CH]C(=O)CCc1ccccc1	CN(C)[CH-]C(=O)CCc1ccccc1	31.6
CN(C)CC(=O)[CH]Cc1ccccc1	CN(C)CC(=O)[CH-]Cc1ccccc1	46.7
CC(C)c1cccc(C=CCC[O])c1	CC(C)c1cccc(C=CCC[O-])c1	51.2
[C]#CC(C)(CC(C)(C)C)C1(Cl)COCSC1	[C-]#CC(C)(CC(C)(C)C)C1(Cl)COCSC1	82.5